# Conformers of NC[C@]12CC[C@@H](C(=O)[C@H]3CCC[C@H](C(N)=O)C3)C[C@H]1CCSC2, calculated (gas phase, atoms numbered as in the SMILES, hydrogens last, ±0.004 eV)

conformer,shape,relative energy (eV)
1,H24-N1-C2-C3 -162°; N1-C2-C3-C4 179°; C5-C6-C7-O8 142°; C6-C7-C9-C10 104°; C12-C13-C14-N15 55°; C2 on C3 axial; C23 on C3 equatorial; C7 on C6 axial; C20 on C19 axial; C2 on C3 equatorial; C4 on C3 axial; C18 on C19 equatorial; C7 on C9 equatorial; C14 on C13 axial,0.000
2,H24-N1-C2-C3 -83°; N1-C2-C3-C4 -69°; C5-C6-C7-O8 45°; C6-C7-C9-C10 -180°; C12-C13-C14-N15 -5°,0.004
3,H24-N1-C2-C3 -84°; N1-C2-C3-C4 -68°; C5-C6-C7-O8 19°; C6-C7-C9-C10 99°; C12-C13-C14-N15 62°,0.036
4,H24-N1-C2-C3 -160°; N1-C2-C3-C4 61°; C5-C6-C7-O8 6°; C6-C7-C9-C10 49°; C12-C13-C14-N15 146°,0.050
5,H24-N1-C2-C3 60°; N1-C2-C3-C4 -57°; C5-C6-C7-O8 41°; C6-C7-C9-C10 177°; C12-C13-C14-N15 -178°; C2 on C3 axial; C23 on C3 equatorial; C7 on C6 axial; C20 on C19 axial; C2 on C3 equatorial; C4 on C3 axial; C18 on C19 equatorial; C7 on C9 equatorial; C14 on C13 axial,0.115